Enthalpies of isomers, calculated (gas phase, 298.15 K)

C12H13N3O2 (±3 kJ/mol):

isomer: enthalpy above the lowest of these (kJ/mol)
CC(=O)NCNC(=O)Cc1ccc(C#N)cc1: 0
CC(=O)NCC(=O)NCc1ccc(C#N)cc1: 11
CC(=O)NCN(C=O)Cc1ccc(C#N)cc1: 41
CC(=O)NCOC(=N)Cc1ccc(C#N)cc1: 68
CN(C)/C=N/OC(=O)Cc1ccc(C#N)cc1: 266
CN(C)CC(=O)O/N=C/c1ccc(C#N)cc1: 302

C8H12O (±0.8 kJ/mol):

C/C=C/C(=O)CC1CC1: 0
C/C=C\C(=O)CC1CC1: 8